# Computed vibrations (isolated molecules, harmonic)

## O=C(Br)/C=C/[C@H](O)CF, C5H6BrFO2

Harmonic vibrations (cm^-1): 36, 75, 93, 147, 157, 205, 274, 328, 367, 379, 450, 493, 584, 614, 699, 860, 910, 992, 1007, 1060, 1110, 1124, 1192, 1225, 1273, 1283, 1317, 1351, 1414, 1443, 1505, 1703, 1820, 2995, 3068, 3134, 3187, 3209, 3832
Zero-point energy: 67.1 kcal/mol
Entropy at 298.15 K (vibrations below 60 cm^-1 counted as 60): 422.3 J/(mol K)
Rotational constants (GHz): 2.396, 0.420, 0.368

## COP(=O)(OC)OCCCC(C)=O, C7H15O5P

Harmonic vibrations (cm^-1): 24, 35, 52, 67, 75, 87, 96, 106, 134, 150, 188, 217, 226, 247, 288, 352, 357, 399, 448, 456, 472, 522, 541, 612, 737, 782, 808, 861, 876, 906, 949, 975, 1039, 1061, 1090, 1097, 1119, 1139, 1192, 1193, 1206, 1219, 1219, 1222, 1272, 1312, 1322, 1382, 1396, 1411, 1427, 1458, 1475, 1477, 1482, 1485, 1490, 1506, 1509, 1518, 1519, 1528, 1774, 3037, 3044, 3056, 3056, 3057, 3078, 3087, 3107, 3116, 3137, 3141, 3143, 3159, 3165, 3170
Zero-point energy: 144.6 kcal/mol
Entropy at 298.15 K (vibrations below 60 cm^-1 counted as 60): 544.7 J/(mol K)
Rotational constants (GHz): 1.136, 0.487, 0.417